**Reaction enthalpies from bond strengths (computed, isolated molecules, 298.15 K, bond dissociation enthalpies in kcal/mol, machine-learned potential, ±0.5 kcal/mol)**

C#Cc1ccc(C2CC2)[nH]1 + ClCl → Clc1ccc(C2CC2)[nH]1 + C#CCl
Broken: C-C in C#Cc1ccc(C2CC2)[nH]1 148.0, Cl-Cl in ClCl 57.8
Formed: C-Cl in Clc1ccc(C2CC2)[nH]1 101.7, C-Cl in C#CCl 109.6
ΔH = 205.8 - 211.3 = -5.5 kcal/mol

C#Cc1ccc(C=O)[nH]1 + [H][H] → O=Cc1ccc[nH]1 + C#C
Broken: C-C in C#Cc1ccc(C=O)[nH]1 146.8, H-H in [H][H] 104.1
Formed: C-H in O=Cc1ccc[nH]1 119.6, C-H in C#C 133.2
ΔH = 250.9 - 252.8 = -1.9 kcal/mol